**Computed binding of pairs of molecules (isolated molecules, best geometry found, against the relaxed molecules far apart, ±0.4 kJ/mol)**

pair: energy gained on contact (kJ/mol) | closest contact
- furan, c1ccoc1 with formaldehyde, C=O: 13.0 | H···O 2.42 Å
- acetate, CC(=O)[O-] with hydroxylamine, NO: 95.0 | O···H 1.73 Å

13
c1ccoc1 and C=O, energy gained on contact 13.0 kJ/mol
C 0.49 0.92 -1.67
C -0.78 1.58 -1.62
C -1.36 1.18 -0.47
O -0.56 0.31 0.20
C 0.57 0.17 -0.55
H 1.24 0.99 -2.44
H -1.19 2.26 -2.34
H -2.31 1.40 -0.00
H 1.31 -0.50 -0.14
C 0.63 -2.08 2.26
O 1.69 -2.03 1.69
H 0.50 -2.69 3.17
H -0.24 -1.51 1.91

12
CC(=O)[O-] and NO, energy gained on contact 95.0 kJ/mol
C 0.17 -2.09 -0.83
C 0.01 -0.64 -0.36
O -0.64 -0.47 0.71
O 0.51 0.25 -1.09
H -0.61 -2.30 -1.56
H 1.13 -2.22 -1.33
H 0.07 -2.78 -0.00
N 0.18 2.62 0.73
O -1.06 2.13 1.27
H 0.88 2.33 1.41
H 0.36 2.02 -0.07
H -1.01 1.16 1.12